Bond strengths (calculated, gas phase, 298.15 K, machine-learned potential, ±0.6 kcal/mol):

O=CNC(=O)C1CSCCCc2nccnc21:

bond	radicals formed	bond dissociation enthalpy (kcal/mol)
C-C	O=[C]NC=O + [CH]1CSCCCc2nccnc21	77.4
C-H	O=CNC(=O)[C]1CSCCCc2nccnc21 + [H] (hydrogen atom)	89.7
C-H	O=[C]NC(=O)C1CSCCCc2nccnc21 + [H] (hydrogen atom)	94.3
C-H	O=CNC(=O)C1[CH]SCCCc2nccnc21 + [H] (hydrogen atom)	94.5
C-H	O=CNC(=O)C1CS[CH]CCc2nccnc21 + [H] (hydrogen atom)	95.3
C-H	O=CNC(=O)C1CSCC[CH]c2nccnc21 + [H] (hydrogen atom)	98.2
C-H	O=CNC(=O)C1CSC[CH]Cc2nccnc21 + [H] (hydrogen atom)	98.4
C-N	[CH]=O (formyl radical) + [NH]C(=O)C1CSCCCc2nccnc21	100.4
C-N	[NH]C=O + O=[C]C1CSCCCc2nccnc21	102.2
C-H	O=CNC(=O)C1CSCCCc2n[c]cnc21 + [H] (hydrogen atom)	108.0
C-H	O=CNC(=O)C1CSCCCc2nc[c]nc21 + [H] (hydrogen atom)	108.8
N-H	O=C[N]C(=O)C1CSCCCc2nccnc21 + [H] (hydrogen atom)	113.8

O=CNCc1cnns1:

bond	radicals formed	bond dissociation enthalpy (kcal/mol)
C-N	[NH]C=O + [CH2]c1cnns1	83.4
C-H	O=CN[CH]c1cnns1 + [H] (hydrogen atom)	83.8
C-H	O=[C]NCc1cnns1 + [H] (hydrogen atom)	95.4
C-N	[CH]=O (formyl radical) + [NH]Cc1cnns1	97.7
C-C	[CH2]NC=O + [c]1cnns1	101.5
N-H	O=C[N]Cc1cnns1 + [H] (hydrogen atom)	110.7
C-H	O=CNCc1[c]nns1 + [H] (hydrogen atom)	116.1